## Enthalpies of homolysis, computed (gas phase, 298.15 K, some bonds left out, ±2 kJ/mol)

### CN(C)c1csc(F)n1

| bond | radicals formed | enthalpy of homolysis (kJ/mol) |
| --- | --- | --- |
| C-F | CN(C)c1cs[c]n1 + [F] | 516 |
| C-H | CN(C)c1[c]sc(F)n1 + [H] | 461 |
| C-N | C[N]C + Fc1n[c]cs1 | 423 |
| C-H | [CH2]N(C)c1csc(F)n1 + [H] | 385 |
| C-N | [CH3] + C[N]c1csc(F)n1 | 289 |

### CN(C)c1csc(N)n1

| bond | radicals formed | enthalpy of homolysis (kJ/mol) |
| --- | --- | --- |
| C-H | CN(C)c1[c]sc(N)n1 + [H] | 448 |
| C-N | CN(C)c1cs[c]n1 + [NH2] | 441 |
| C-N | C[N]C + Nc1n[c]cs1 | 418 |
| C-H | [CH2]N(C)c1csc(N)n1 + [H] | 384 |
| N-H | CN(C)c1csc([NH])n1 + [H] | 346 |
| C-N | [CH3] + C[N]c1csc(N)n1 | 281 |

### CN(C)c1cscn1

| bond | radicals formed | enthalpy of homolysis (kJ/mol) |
| --- | --- | --- |
| C-H | CN(C)c1[c]scn1 + [H] | 497 |
| C-H | CN(C)c1cs[c]n1 + [H] | 466 |
| C-N | C[N]C + [c]1cscn1 | 418 |
| C-H | [CH2]N(C)c1cscn1 + [H] | 383 |
| C-N | [CH3] + C[N]c1cscn1 | 295 |

### CN(C)c1nc(F)cs1

| bond | radicals formed | enthalpy of homolysis (kJ/mol) |
| --- | --- | --- |
| C-F | CN(C)c1n[c]cs1 + [F] | 533 |
| C-H | CN(C)c1nc(F)[c]s1 + [H] | 486 |
| C-N | C[N]C + Fc1cs[c]n1 | 426 |
| C-H | [CH2]N(C)c1nc(F)cs1 + [H] | 383 |
| C-N | [CH3] + C[N]c1nc(F)cs1 | 286 |

### CN(C)c1nc(N)cs1

| bond | radicals formed | enthalpy of homolysis (kJ/mol) |
| --- | --- | --- |
| C-H | CN(C)c1nc(N)[c]s1 + [H] | 454 |
| C-N | CN(C)c1n[c]cs1 + [NH2] | 446 |
| C-N | C[N]C + Nc1cs[c]n1 | 418 |
| C-H | [CH2]N(C)c1nc(N)cs1 + [H] | 382 |
| N-H | CN(C)c1nc([NH])cs1 + [H] | 358 |
| C-N | [CH3] + C[N]c1nc(N)cs1 | 274 |

### CN(C)c1nc(O)cs1

| bond | radicals formed | enthalpy of homolysis (kJ/mol) |
| --- | --- | --- |
| C-O | CN(C)c1n[c]cs1 + [OH] | 481 |
| C-H | CN(C)c1nc(O)[c]s1 + [H] | 469 |
| C-N | C[N]C + Oc1cs[c]n1 | 422 |
| C-H | [CH2]N(C)c1nc(O)cs1 + [H] | 383 |
| O-H | CN(C)c1nc([O])cs1 + [H] | 329 |
| C-N | [CH3] + C[N]c1nc(O)cs1 | 277 |

### CN(C)c1nc(S)cs1

| bond | radicals formed | enthalpy of homolysis (kJ/mol) |
| --- | --- | --- |
| C-H | CN(C)c1nc(S)[c]s1 + [H] | 478 |
| C-H | [CH2]N(C)c1nc(S)cs1 + [H] | 384 |
| C-S | CN(C)c1n[c]cs1 + [SH] | 373 |
| S-H | CN(C)c1nc([S])cs1 + [H] | 325 |
| C-N | [CH3] + C[N]c1nc(S)cs1 | 287 |

### COC(=O)c1nccs1

| bond | radicals formed | enthalpy of homolysis (kJ/mol) |
| --- | --- | --- |
| C-H | COC(=O)c1nc[c]s1 + [H] | 496 |
| C-H | COC(=O)c1n[c]cs1 + [H] | 480 |
| C-C | CO[C]=O + [c]1nccs1 | 434 |
| C-O | C[O] + O=[C]c1nccs1 | 417 |
| C-H | [CH2]OC(=O)c1nccs1 + [H] | 416 |
| C-O | [CH3] + [O]C(=O)c1nccs1 | 373 |